Heart of single atoms of Ca, Ca20, calculated

Start (Å):
Ca (0.02, 2.29, -0.08); Ca (0.93, 4.22, 0.04); Ca (2.92, 5.40, 0.02); Ca (4.97, 5.20, 0.01); Ca (6.69, 3.83, -0.03); Ca (7.33, 1.65, 0.05); Ca (6.60, -0.42, 0.08); Ca (5.22, -2.08, 0.08); Ca (3.65, -3.59, 0.02); Ca (2.06, -5.21, 0.06); Ca (0.54, -6.84, -0.09); Ca (-1.85, -5.24, 0.00); Ca (-3.62, -3.64, -0.05); Ca (-5.25, -2.16, 0.01); Ca (-6.65, -0.28, -0.04); Ca (-7.31, 1.72, -0.02); Ca (-6.70, 3.87, -0.08); Ca (-5.07, 5.09, 0.11); Ca (-2.79, 5.38, 0.04); Ca (-1.04, 4.27, -0.08)

Relaxed: Ca20
Energy released: 72.5 eV, ±2%

Relaxed positions (Å):
Ca -1.60 -2.14 1.21
Ca -0.20 1.36 2.43
Ca 1.63 2.98 -0.44
Ca 1.74 -0.83 0.11
Ca 3.91 0.98 2.34
Ca 7.13 -0.78 0.49
Ca 4.56 -2.84 1.91
Ca 1.40 -1.89 3.64
Ca 1.48 -4.49 0.63
Ca 4.08 -2.67 -1.91
Ca 1.75 0.33 -3.43
Ca 4.79 1.14 -1.43
Ca -0.10 -2.79 -2.35
Ca -1.42 0.75 -1.26
Ca -4.77 2.80 -1.78
Ca -7.72 5.30 -1.79
Ca -4.30 6.58 -1.58
Ca -5.72 4.60 1.29
Ca -2.02 4.09 0.41
Ca -3.93 1.01 1.55